Electron affinities of radicals, computed (isolated molecules, 298.15 K, ±2 kJ/mol):

radical: anion, electron affinity (kJ/mol)
- CCc1nc(C[NH])co1: CCc1nc(C[NH-])co1, 80.0
- CC(C)c1nc([NH])co1: CC(C)c1nc([NH-])co1, 119.0
- CCc1coc([NH])n1: CCc1coc([NH-])n1, 184.3
- CCc1coc(C[O])n1: CCc1coc(C[O-])n1, 214.6
- CCc1coc([O])n1: CCc1coc([O-])n1, 234.1
- CCc1coc([S])n1: CCc1coc([S-])n1, 257.7